Conformers of C1CC[C@@H](CN[C@@]23CCCC[C@@H]2CSCO3)SC1 (calculated, isolated molecules, atoms numbered as in the SMILES, hydrogens last, ±0.1 kcal/mol)

conformer  shape                                                                                                                                                                                         ΔE (kcal/mol)
1          C3-C4-C5-N6 177°; C4-C5-N6-C7 166°; C5-N6-C7-C8 63°; C5 on C4 equatorial; N6 on C7 equatorial; O16 on C7 axial; C13 on C12 equatorial; N6 on C7 axial; C8 on C7 equatorial; C11 on C12 axial  0.00
2          C3-C4-C5-N6 58°; C4-C5-N6-C7 172°; C5-N6-C7-C8 -72°; C5 on C4 equatorial; N6 on C7 equatorial; O16 on C7 axial; C13 on C12 equatorial; N6 on C7 axial; C8 on C7 equatorial; C11 on C12 axial  0.22
3          C3-C4-C5-N6 66°; C4-C5-N6-C7 163°; C5-N6-C7-C8 51°; C5 on C4 axial; N6 on C7 equatorial; O16 on C7 axial; C13 on C12 equatorial; N6 on C7 axial; C8 on C7 equatorial; C11 on C12 axial        1.83
4          C3-C4-C5-N6 70°; C4-C5-N6-C7 171°; C5-N6-C7-C8 64°                                                                                                                                            3.99
5          C3-C4-C5-N6 59°; C4-C5-N6-C7 172°; C5-N6-C7-C8 62°                                                                                                                                            6.82